# Conformers (calculated, isolated molecules, atoms numbered as in the SMILES, hydrogens last, ±0.1 kcal/mol)

## CSCNC(=O)[C@H](N)C=O

conformer	shape	energy above the lowest (kcal/mol)
1	C1-S2-C3-N4 64°; S2-C3-N4-C5 -106°; C3-N4-C5-O6 -5°; N4-C5-C7-N8 4°; C5-C7-N8-H18 109°; hydrogen bond N4-H···N8 2.16 Å; hydrogen bond N8-H···O10 2.16 Å	0.00
2	C1-S2-C3-N4 -67°; S2-C3-N4-C5 104°; C3-N4-C5-O6 4°; N4-C5-C7-N8 8°; C5-C7-N8-H18 -130°; hydrogen bond N4-H···N8 2.16 Å; hydrogen bond N8-H···O10 2.16 Å	0.08
3	C1-S2-C3-N4 -68°; S2-C3-N4-C5 -88°; C3-N4-C5-O6 -7°; N4-C5-C7-N8 6°; C5-C7-N8-H18 107°; hydrogen bond N4-H···N8 2.15 Å; hydrogen bond N8-H···O10 2.15 Å	1.40

## C=C(C)c1cc(C(=O)O)no1

conformer	shape	energy above the lowest (kcal/mol)
1	C1-C2-C4-C5 180°; C5-C6-C7-O8 0°; C6-C7-O9-H18 0°; hydrogen bond O9-H···N10 2.13 Å	0.00
2	C1-C2-C4-C5 -180°; C5-C6-C7-O8 0°; C6-C7-O9-H18 180°	0.55
3	C1-C2-C4-C5 0°; C5-C6-C7-O8 0°; C6-C7-O9-H18 0°; hydrogen bond O9-H···N10 2.12 Å	0.96
4	C1-C2-C4-C5 -1°; C5-C6-C7-O8 0°; C6-C7-O9-H18 180°	1.51
5	C1-C2-C4-C5 180°; C5-C6-C7-O8 -180°; C6-C7-O9-H18 -180°	1.80